Distorted molecules: calculated positions (Å) and forces (eV/Å, ±0.009); atoms in the order of the SMILES, hydrogens last

## Nc1ccc(-c2cccc(O)c2)cc1

Energy above the relaxed shape: 0.580 eV

N1: at (4.143, 0.159, 2.077); force (1.643, 0.116, 2.194)
C2: at (2.891, 0.153, 1.625); force (-0.945, 0.546, -7.775)
C3: at (1.728, 0.000, 2.262); force (-0.693, -0.274, 2.550)
C4: at (0.476, -0.049, 1.666); force (-0.356, 0.055, -0.883)
C5: at (0.325, 0.057, 0.282); force (-0.450, -0.097, 0.763)
C6: at (-1.011, 0.009, -0.347); force (0.024, -0.008, 0.008)
C7: at (-2.114, 0.610, 0.262); force (0.015, 0.035, 0.037)
C8: at (-3.363, 0.559, -0.345); force (-0.048, -0.024, -0.025)
C9: at (-3.540, -0.086, -1.562); force (-0.009, 0.005, 0.013)
C10: at (-2.444, -0.685, -2.170); force (0.009, -0.005, -0.021)
O11: at (-2.656, -1.319, -3.361); force (-0.034, 0.010, 0.013)
C12: at (-1.191, -0.641, -1.571); force (0.011, 0.004, 0.012)
C13: at (1.481, 0.216, -0.486); force (1.074, 0.067, 0.184)
C14: at (2.737, 0.268, 0.102); force (-0.328, -0.240, 2.540)
H15: at (4.847, 0.637, 1.542); force (-0.234, -0.016, -0.169)
H16: at (4.150, 0.458, 3.038); force (0.558, -0.108, 0.242)
H17: at (1.818, -0.100, 3.336); force (-0.395, -0.052, 0.251)
H18: at (-0.398, -0.193, 2.287); force (0.046, -0.004, 0.005)
H19: at (-1.988, 1.140, 1.196); force (0.003, -0.010, -0.022)
H20: at (-4.210, 1.035, 0.130); force (0.010, 0.000, -0.001)
H21: at (-4.505, -0.133, -2.045); force (0.010, 0.004, 0.002)
H22: at (-1.827, -1.691, -3.666); force (0.026, -0.010, -0.006)
H23: at (-0.352, -1.139, -2.044); force (-0.005, 0.005, -0.008)
H24: at (1.399, 0.327, -1.559); force (0.027, 0.002, -0.018)
H25: at (3.617, 0.400, -0.516); force (0.041, -0.003, 0.109)

## CC#CC(=C=O)CCC(C)=O

Energy above the relaxed shape: 1.171 eV

C1: at (-3.955, 0.194, -0.584); force (-0.013, 0.025, -0.030)
C2: at (-2.615, -0.377, -0.494); force (-0.006, -0.003, 0.005)
C3: at (-1.514, -0.871, -0.416); force (0.033, -0.017, 0.011)
C4: at (-0.195, -1.404, -0.368); force (-0.010, -0.019, 0.025)
C5: at (0.050, -2.420, 0.446); force (-0.059, 0.076, -0.078)
O6: at (0.264, -3.320, 1.143); force (0.034, -0.066, 0.056)
C7: at (0.933, -0.777, -1.159); force (0.031, 0.068, 0.042)
C8: at (1.363, 0.554, -0.563); force (-0.394, 0.547, -0.565)
C9: at (2.077, 0.390, 0.763); force (-5.820, 15.421, -5.252)
C10: at (2.255, 1.635, 1.589); force (-0.179, 0.824, 0.051)
O11: at (2.436, -0.560, 1.088); force (6.373, -16.886, 5.771)
H12: at (-3.928, 1.150, -1.106); force (0.004, -0.019, 0.011)
H13: at (-4.372, 0.363, 0.406); force (-0.001, 0.005, 0.020)
H14: at (-4.626, -0.469, -1.128); force (-0.006, -0.003, -0.006)
H15: at (0.591, -0.633, -2.183); force (0.011, -0.020, 0.003)
H16: at (1.784, -1.455, -1.183); force (0.011, -0.032, -0.012)
H17: at (0.505, 1.217, -0.429); force (-0.021, 0.004, -0.082)
H18: at (2.054, 1.075, -1.235); force (-0.042, 0.006, -0.023)
H19: at (2.633, 2.452, 0.975); force (0.009, 0.072, 0.047)
H20: at (2.927, 1.441, 2.418); force (0.020, -0.026, -0.009)
H21: at (1.282, 1.944, 1.974); force (0.021, 0.039, 0.013)

## COC(=O)[C@H]1CC[C@H](C(C)(C)C)C1

Energy above the relaxed shape: 2.190 eV

C1: at (-4.201, 0.417, 3.030); force (2.723, 0.640, -3.188)
O2: at (-2.831, 0.893, 2.495); force (-0.531, 0.017, 1.737)
C3: at (-2.359, 0.281, 1.431); force (-4.093, -2.114, -2.432)
O4: at (-3.128, -0.517, 0.797); force (3.104, 2.004, 1.564)
C5: at (-0.960, 0.739, 1.082); force (-3.812, -1.161, -2.802)
C6: at (-0.071, -0.035, 1.830); force (5.625, -2.096, 4.924)
C7: at (1.234, -0.151, 1.039); force (-0.532, 3.561, -2.311)
C8: at (0.604, -0.398, -0.371); force (2.217, -2.416, 1.152)
C9: at (1.553, -0.299, -1.556); force (-0.586, -0.446, -1.716)
C10: at (2.685, -1.315, -1.495); force (0.637, -2.073, 2.126)
C11: at (2.161, 1.083, -1.742); force (0.674, -0.891, 2.423)
C12: at (0.704, -0.635, -2.835); force (1.856, -0.176, -0.680)
C13: at (-0.599, 0.481, -0.381); force (-2.091, -3.978, 0.623)
H14: at (-4.841, 0.748, 2.207); force (-0.418, -0.989, 0.505)
H15: at (-4.051, -0.620, 3.272); force (-0.657, -0.278, -0.256)
H16: at (-4.292, 1.035, 3.848); force (-0.391, 1.103, 1.887)
H17: at (-0.974, 1.736, 1.285); force (0.444, 2.831, 0.756)
H18: at (0.230, 0.334, 2.848); force (-0.756, 0.190, -0.734)
H19: at (-0.322, -1.058, 2.071); force (-0.865, -0.337, -0.406)
H20: at (1.759, 0.882, 0.941); force (-0.885, -1.333, 0.552)
H21: at (2.000, -0.809, 1.322); force (0.556, -1.255, 0.656)
H22: at (0.382, -1.512, -0.293); force (-0.511, 1.197, -0.393)
H23: at (2.345, -2.423, -1.438); force (0.081, 1.799, 0.114)
H24: at (3.337, -1.155, -0.557); force (-0.913, -0.169, -1.364)
H25: at (3.364, -1.343, -2.340); force (-0.037, 0.595, -0.306)
H26: at (1.423, 1.813, -1.792); force (-1.376, 1.350, -0.332)
H27: at (2.741, 1.097, -2.616); force (0.942, 0.151, -1.135)
H28: at (2.775, 1.358, -0.844); force (-0.196, -0.303, -0.920)
H29: at (1.376, -0.656, -3.739); force (-0.506, 0.297, 0.790)
H30: at (0.299, -1.641, -2.819); force (-0.306, -0.109, 0.411)
H31: at (-0.071, 0.083, -3.023); force (-0.427, 0.302, -0.004)
H32: at (-0.474, 1.306, -0.917); force (0.881, 3.833, -1.925)
H33: at (-1.405, -0.046, -0.936); force (0.148, 0.256, 0.685)

## NC[C@H](CCCO)c1ccco1

Energy above the relaxed shape: 0.395 eV

N1: at (-0.538, 2.542, -2.033); force (0.991, 0.384, -0.054)
C2: at (-0.756, 1.133, -1.966); force (-1.772, -1.609, -0.847)
C3: at (-0.038, 0.318, -0.888); force (-0.278, 0.649, 0.587)
C4: at (-0.318, -1.157, -1.020); force (0.046, -1.353, -1.521)
C5: at (0.253, -2.089, 0.034); force (1.966, 0.637, -0.606)
C6: at (1.801, -2.043, 0.095); force (-0.083, 0.788, -1.352)
O7: at (2.356, -2.972, 0.977); force (-0.041, -0.239, 0.775)
C8: at (-0.420, 0.817, 0.479); force (1.954, -0.338, -1.294)
C9: at (0.288, 1.423, 1.473); force (1.397, 0.052, -1.107)
C10: at (-0.621, 1.634, 2.515); force (-0.446, 0.450, 1.272)
C11: at (-1.802, 1.151, 2.111); force (-1.973, -1.132, -0.849)
O12: at (-1.675, 0.597, 0.812); force (-1.313, 0.863, 2.139)
H13: at (0.467, 2.696, -2.147); force (-0.349, 0.143, -0.087)
H14: at (-0.751, 2.939, -1.137); force (-0.208, 0.373, 0.431)
H15: at (-1.862, 0.940, -1.874); force (0.917, 0.267, 0.103)
H16: at (-0.517, 0.691, -2.946); force (0.142, 0.140, 0.242)
H17: at (1.008, 0.490, -1.031); force (0.876, 0.188, 0.118)
H18: at (0.027, -1.523, -2.036); force (-0.291, 0.524, 0.956)
H19: at (-1.386, -1.321, -1.011); force (-0.463, 0.126, -0.111)
H20: at (-0.102, -1.777, 0.983); force (-0.514, 0.120, 1.149)
H21: at (-0.025, -3.109, -0.146); force (-0.333, -0.457, -0.112)
H22: at (2.259, -2.262, -0.897); force (-0.535, -0.067, 0.508)
H23: at (2.153, -1.015, 0.313); force (-0.265, -0.322, 0.192)
H24: at (2.022, -2.763, 1.856); force (0.157, -0.156, -0.175)
H25: at (1.350, 1.699, 1.423); force (-0.744, -0.203, 0.048)
H26: at (-0.459, 2.089, 3.477); force (0.104, 0.037, -0.043)
H27: at (-2.816, 1.060, 2.545); force (1.058, 0.136, -0.364)

## COC[C@H]1C=CCC[C@@H]1c1cccs1

Energy above the relaxed shape: 6.391 eV

C1: at (-1.240, 1.083, 3.614); force (-1.351, -1.171, -1.523)
O2: at (-1.176, -0.038, 2.542); force (-0.390, 3.226, 0.921)
C3: at (-0.579, 0.574, 1.299); force (-0.056, -3.091, 3.788)
C4: at (-0.705, -0.556, 0.295); force (-0.656, 4.728, -2.691)
C5: at (-2.124, -0.769, -0.019); force (-4.240, -0.503, 0.914)
C6: at (-2.761, -0.836, -1.199); force (10.078, -0.180, -1.019)
C7: at (-1.608, -0.934, -2.494); force (-11.697, 5.346, -1.451)
C8: at (-0.343, -0.904, -2.135); force (10.102, -5.484, -0.210)
C9: at (0.015, -0.037, -1.041); force (1.847, 1.833, 3.401)
C10: at (1.523, -0.038, -0.643); force (-0.907, 3.253, -3.145)
C11: at (2.339, 1.101, -0.946); force (1.216, -4.632, 3.809)
C12: at (3.724, 0.669, -0.343); force (-1.021, 14.221, -5.171)
C13: at (3.811, -0.521, -0.110); force (4.279, -9.641, 3.091)
S14: at (2.377, -1.410, -0.149); force (-0.643, -0.854, 0.007)
H15: at (-1.787, 0.586, 4.448); force (0.698, 0.531, -0.516)
H16: at (-0.204, 1.337, 3.847); force (-0.229, 0.109, 0.204)
H17: at (-1.852, 2.050, 3.310); force (1.246, -2.067, 0.144)
H18: at (-1.076, 1.466, 1.159); force (-1.409, 1.739, -1.187)
H19: at (0.383, 0.827, 1.716); force (0.997, -0.099, -1.014)
H20: at (-0.219, -1.367, 0.677); force (1.265, -2.296, 0.857)
H21: at (-2.915, -0.833, 0.781); force (1.474, 0.257, -0.001)
H22: at (-3.718, -0.886, -1.361); force (-5.025, -0.380, -0.891)
H23: at (-2.051, -1.653, -3.129); force (0.272, -0.834, -0.908)
H24: at (-1.874, 0.209, -3.006); force (0.531, -2.902, 0.793)
H25: at (0.473, -0.825, -2.999); force (-1.888, 0.208, 1.305)
H26: at (-0.029, -2.127, -1.813); force (-0.657, 3.038, -0.304)
H27: at (-0.172, 1.115, -1.291); force (-0.220, -2.420, 0.628)
H28: at (1.964, 2.080, -1.128); force (-0.017, 0.471, -0.281)
H29: at (4.559, 1.565, -0.465); force (-1.806, -2.933, 0.717)
H30: at (4.800, -1.026, 0.166); force (-1.792, 0.525, -0.265)

## COCCOC(=O)OCOc1ccccc1

Energy above the relaxed shape: 0.165 eV

C1: at (2.470, -3.139, -0.775); force (0.003, 0.011, 0.011)
O2: at (1.110, -3.114, -1.141); force (0.000, -0.004, 0.000)
C3: at (0.906, -2.382, -2.324); force (-0.002, -0.010, -0.007)
C4: at (-0.572, -2.324, -2.602); force (-0.013, -0.003, -0.050)
O5: at (-1.269, -1.548, -1.615); force (0.006, 0.018, 0.013)
C6: at (-1.202, -0.235, -1.791); force (-0.017, 0.013, 0.001)
O7: at (-0.661, 0.342, -2.695); force (-0.002, -0.003, 0.008)
O8: at (-1.871, 0.341, -0.778); force (-0.003, -0.013, -0.006)
C9: at (-1.796, 1.762, -0.744); force (0.013, -0.008, -0.021)
O10: at (-0.597, 2.209, -0.206); force (-0.010, -0.006, 0.020)
C11: at (-0.432, 2.111, 1.156); force (0.011, 0.011, -0.019)
C12: at (0.617, 2.860, 1.682); force (0.026, 0.023, 0.007)
C13: at (0.869, 2.827, 3.045); force (0.004, 0.001, -0.044)
C14: at (0.078, 2.051, 3.889); force (-0.046, -0.053, 0.124)
C15: at (-0.961, 1.305, 3.352); force (-1.450, -1.461, 1.492)
C16: at (-1.223, 1.321, 1.983); force (-0.093, -0.079, 0.080)
H17: at (2.545, -3.698, 0.152); force (0.001, -0.009, -0.002)
H18: at (2.854, -2.127, -0.617); force (-0.002, 0.003, -0.002)
H19: at (3.077, -3.628, -1.542); force (0.007, -0.001, -0.007)
H20: at (1.402, -2.869, -3.174); force (-0.006, 0.006, 0.014)
H21: at (1.313, -1.369, -2.233); force (0.001, 0.002, 0.000)
H22: at (-0.754, -1.902, -3.589); force (0.007, -0.009, 0.028)
H23: at (-1.007, -3.316, -2.526); force (0.007, 0.003, -0.001)
H24: at (-1.843, 2.156, -1.753); force (0.004, -0.002, 0.012)
H25: at (-2.645, 2.068, -0.136); force (0.003, 0.001, 0.001)
H26: at (1.215, 3.460, 1.011); force (-0.009, -0.009, 0.008)
H27: at (1.683, 3.413, 3.449); force (-0.023, -0.015, 0.001)
H28: at (0.274, 2.027, 4.951); force (0.004, 0.003, -0.010)
H29: at (-1.633, 0.627, 4.059); force (1.567, 1.586, -1.653)
H30: at (-2.008, 0.703, 1.577); force (0.012, 0.008, -0.001)